# Proton affinities (computed, gas phase, 298.15 K, ±2 kJ/mol)

## N#CC1CCCC(N)C1

ion formed           atom  proton affinity (kJ/mol)
N#CC1CCCC([NH3+])C1  N     925
[NH+]#CC1CCCC(N)C1   N     827

## C#CCC(C)CSC

ion formed       atom  proton affinity (kJ/mol)
C#CCC(C)C[SH+]C  S     863

## NCCC=NC[N+](=O)[O-]

ion formed                atom  proton affinity (kJ/mol)
[NH3+]CCC=NC[N+](=O)[O-]  N     954
NCCC=[NH+]C[N+](=O)[O-]   N     929

## CC1CNCC1(F)CN

ion formed          atom  proton affinity (kJ/mol)
CC1C[NH2+]CC1(F)CN  N     956
CC1CNCC1(F)C[NH3+]  N     945

## C=CCC1CNC1=O

ion formed        atom  proton affinity (kJ/mol)
C=CCC1CNC1=[OH+]  O     884

## NCS(=O)(=O)NCC=O

ion formed             atom  proton affinity (kJ/mol)
[NH3+]CS(=O)(=O)NCC=O  N     908
NCS(=O)(=[OH+])NCC=O   O     847